Conformers, computed (isolated molecules, atoms numbered as in the SMILES, hydrogens last, machine-learned potential, ±0.1 kcal/mol)

O=Cc1c(F)ccnc1NC(=O)c1ccc(F)[nH]1:

conformer,shape,ΔE (kcal/mol)
1,O1-C2-C3-C4 180°; N8-C9-N10-C11 0°; C9-N10-C11-O12 0°; N10-C11-C13-C14 0°; hydrogen bond N10-H···O1 1.83 Å,0.00
2,O1-C2-C3-C4 180°; N8-C9-N10-C11 1°; C9-N10-C11-O12 180°; N10-C11-C13-C14 180°; hydrogen bond N10-H···O1 1.84 Å; hydrogen bond N18-H···N8 1.78 Å,1.60
3,O1-C2-C3-C4 -175°; N8-C9-N10-C11 0°; C9-N10-C11-O12 145°; N10-C11-C13-C14 -10°; hydrogen bond N10-H···O1 1.89 Å,2.79
4,O1-C2-C3-C4 -125°; N8-C9-N10-C11 -139°; C9-N10-C11-O12 -8°; N10-C11-C13-C14 4°,2.82

O=Cc1c(/N=C/[C@]2(CCO)CCCS2)ccc2c1CCO2:

conformer,shape,ΔE (kcal/mol)
1,O1-C2-C3-C4 179°; C3-C4-N5-C6 -143°; N5-C6-C7-C8 102°; C6-C7-C8-C9 52°; C7-C8-C9-O10 -71°,0.00
2,O1-C2-C3-C4 -173°; C3-C4-N5-C6 138°; N5-C6-C7-C8 121°; C6-C7-C8-C9 -64°; C7-C8-C9-O10 179°,0.28
3,O1-C2-C3-C4 179°; C3-C4-N5-C6 -139°; N5-C6-C7-C8 -5°; C6-C7-C8-C9 179°; C7-C8-C9-O10 75°,0.90
4,O1-C2-C3-C4 173°; C3-C4-N5-C6 -138°; N5-C6-C7-C8 5°; C6-C7-C8-C9 70°; C7-C8-C9-O10 -175°,0.91
5,O1-C2-C3-C4 -179°; C3-C4-N5-C6 -142°; N5-C6-C7-C8 124°; C6-C7-C8-C9 -56°; C7-C8-C9-O10 76°,1.11

O=Cc1c(NC(=O)c2ncncn2)ccc2nnncc12:

conformer,shape,ΔE (kcal/mol)
1,O1-C2-C3-C4 0°; C3-C4-N5-C6 180°; C4-N5-C6-O7 0°; N5-C6-C8-N9 179°; hydrogen bond N5-H···O1 1.83 Å,0.00
2,O1-C2-C3-C4 -163°; C3-C4-N5-C6 -158°; C4-N5-C6-O7 -1°; N5-C6-C8-N9 178°; hydrogen bond N5-H···N13 2.07 Å,4.78
3,O1-C2-C3-C4 166°; C3-C4-N5-C6 -51°; C4-N5-C6-O7 15°; N5-C6-C8-N9 9°; hydrogen bond N5-H···N9 2.13 Å,5.21

O=Cc1c(Nc2ncn[nH]2)ccc2cccnc12:

conformer,shape,ΔE (kcal/mol)
1,O1-C2-C3-C4 0°; C3-C4-N5-C6 -180°; C4-N5-C6-N7 -1°; hydrogen bond N5-H···O1 1.73 Å,0.00
2,O1-C2-C3-C4 4°; C3-C4-N5-C6 167°; C4-N5-C6-N7 153°; hydrogen bond N5-H···O1 1.81 Å,3.81

O=Cc1c(O)nnn1CCC[C@H]1CCC[C@H](O)CC[C@@H]1C=O:

conformer,shape,ΔE (kcal/mol)
1,O1-C2-C3-C4 179°; C3-C4-O5-H24 179°; N7-N8-C9-C10 -102°; N8-C9-C10-C11 -171°; C9-C10-C11-C12 72°,0.00
2,O1-C2-C3-C4 179°; C3-C4-O5-H24 179°; N7-N8-C9-C10 -77°; N8-C9-C10-C11 -61°; C9-C10-C11-C12 -169°,1.41
3,O1-C2-C3-C4 173°; C3-C4-O5-H24 177°; N7-N8-C9-C10 -60°; N8-C9-C10-C11 -81°; C9-C10-C11-C12 60°,2.19
4,O1-C2-C3-C4 -178°; C3-C4-O5-H24 179°; N7-N8-C9-C10 -103°; N8-C9-C10-C11 58°; C9-C10-C11-C12 179°,3.18
5,O1-C2-C3-C4 -180°; C3-C4-O5-H24 179°; N7-N8-C9-C10 -99°; N8-C9-C10-C11 172°; C9-C10-C11-C12 -117°; hydrogen bond O17-H···O22 2.07 Å,3.26

O=Cc1c(O)nnn1CCC[C@H]1CCC[C@@H](O)CC[C@@H]1C=O:

conformer,shape,ΔE (kcal/mol)
1,O1-C2-C3-C4 -3°; C3-C4-O5-H24 1°; N7-N8-C9-C10 88°; N8-C9-C10-C11 -168°; C9-C10-C11-C12 -69°; hydrogen bond O5-H···O1 2.00 Å,0.00
2,O1-C2-C3-C4 179°; C3-C4-O5-H24 179°; N7-N8-C9-C10 -75°; N8-C9-C10-C11 -60°; C9-C10-C11-C12 -175°,0.46
3,O1-C2-C3-C4 -2°; C3-C4-O5-H24 1°; N7-N8-C9-C10 102°; N8-C9-C10-C11 -50°; C9-C10-C11-C12 -60°; hydrogen bond O5-H···O1 2.04 Å,0.60
4,O1-C2-C3-C4 1°; C3-C4-O5-H24 0°; N7-N8-C9-C10 -107°; N8-C9-C10-C11 61°; C9-C10-C11-C12 -174°; hydrogen bond O5-H···O1 2.03 Å,2.14
5,O1-C2-C3-C4 -177°; C3-C4-O5-H24 -179°; N7-N8-C9-C10 -108°; N8-C9-C10-C11 51°; C9-C10-C11-C12 -176°,2.38